Acidities, calculated (gas phase, 298.15 K, machine-learned potential, ±0.6 kcal/mol):

CNC(=O)CCC(=O)O

| ion formed | atom | deprotonation enthalpy (kcal/mol) |
| --- | --- | --- |
| CNC(=O)CCC(=O)[O-] | O | 331.8 |
| C[N-]C(=O)CCC(=O)O | N | 337.6 |
| CNC(=O)[CH-]CC(=O)O | C | 353.4 |
| CNC(=O)C[CH-]C(=O)O | C | 354.4 |

CN(C[Si](C)(C)C)C(=O)CS

| ion formed | atom | deprotonation enthalpy (kcal/mol) |
| --- | --- | --- |
| CN(C[Si](C)(C)C)C(=O)C[S-] | S | 342.9 |
| CN(C[Si](C)(C)C)C(=O)[CH-]S | C | 364.2 |

COC(=O)CNC(=O)C(N)[N+](=O)[O-]

| ion formed | atom | deprotonation enthalpy (kcal/mol) |
| --- | --- | --- |
| COC(=O)CNC(=O)[C-](N)[N+](=O)[O-] | C | 330.6 |
| COC(=O)C[N-]C(=O)C(N)[N+](=O)[O-] | N | 340.5 |
| COC(=O)[CH-]NC(=O)C(N)[N+](=O)[O-] | C | 349.9 |

C#CCC(=O)c1cccc(C(F)(F)F)c1

| ion formed | atom | deprotonation enthalpy (kcal/mol) |
| --- | --- | --- |
| C#C[CH-]C(=O)c1cccc(C(F)(F)F)c1 | C | 339.6 |
| [C-]#CCC(=O)c1cccc(C(F)(F)F)c1 | C | 366.4 |

COC(=O)C(C(=O)O)c1ccccc1

| ion formed | atom | deprotonation enthalpy (kcal/mol) |
| --- | --- | --- |
| COC(=O)[C-](C(=O)O)c1ccccc1 | C | 329.6 |
| COC(=O)C(C(=O)[O-])c1ccccc1 | O | 333.9 |